## Computed conformers (isolated molecules, atoms numbered as in the SMILES, hydrogens last, ±0.004 eV)

### C=C([C@@H]1CCOC[C@H]1Cl)S(N)(=O)=O

{"conformer": "1", "shape": "C1-C2-C3-C4 70°; C1-C2-S10-N11 111°; C2-S10-N11-H24 64°; C2 on C3 equatorial; Cl9 on C8 equatorial", "relative_energy_ev": 0.000}
{"conformer": "2", "shape": "C1-C2-C3-C4 85°; C1-C2-S10-N11 117°; C2-S10-N11-H24 -98°; C2 on C3 equatorial; Cl9 on C8 equatorial", "relative_energy_ev": 0.011}
{"conformer": "3", "shape": "C1-C2-C3-C4 -134°; C1-C2-S10-N11 107°; C2-S10-N11-H24 126°; C2 on C3 equatorial; Cl9 on C8 equatorial", "relative_energy_ev": 0.066}
{"conformer": "4", "shape": "C1-C2-C3-C4 89°; C1-C2-S10-N11 1°; C2-S10-N11-H24 -118°; C2 on C3 equatorial; Cl9 on C8 equatorial", "relative_energy_ev": 0.089}
{"conformer": "5", "shape": "C1-C2-C3-C4 -5°; C1-C2-S10-N11 -132°; C2-S10-N11-H24 108°; C2 on C3 axial; Cl9 on C8 axial", "relative_energy_ev": 0.195}

### NS(=O)(=O)[C@@H]1SCCC[C@H]1CCO

{"conformer": "1", "shape": "H14-N1-S2-O3 173°; N1-S2-C5-S6 -54°; C9-C10-C11-C12 -166°; C10-C11-C12-O13 58°; C11-C12-O13-H28 -74°; S2 on C5 axial; C11 on C10 axial", "relative_energy_ev": 0.000}
{"conformer": "2", "shape": "H14-N1-S2-O3 -19°; N1-S2-C5-S6 -62°; C9-C10-C11-C12 -150°; C10-C11-C12-O13 -66°; C11-C12-O13-H28 173°; S2 on C5 axial; C11 on C10 axial", "relative_energy_ev": 0.003}
{"conformer": "3", "shape": "H14-N1-S2-O3 -22°; N1-S2-C5-S6 -62°; C9-C10-C11-C12 -57°; C10-C11-C12-O13 82°; C11-C12-O13-H28 178°; S2 on C5 axial; C11 on C10 axial", "relative_energy_ev": 0.049}
{"conformer": "4", "shape": "H14-N1-S2-O3 -22°; N1-S2-C5-S6 -61°; C9-C10-C11-C12 -158°; C10-C11-C12-O13 179°; C11-C12-O13-H28 62°; S2 on C5 axial; C11 on C10 axial", "relative_energy_ev": 0.052}
{"conformer": "5", "shape": "H14-N1-S2-O3 173°; N1-S2-C5-S6 -56°; C9-C10-C11-C12 -55°; C10-C11-C12-O13 80°; C11-C12-O13-H28 70°; S2 on C5 axial; C11 on C10 axial", "relative_energy_ev": 0.059}

### Cc1cocc1C=O

{"conformer": "1", "shape": "C5-C6-C7-O8 180°", "relative_energy_ev": 0.000}
{"conformer": "2", "shape": "C5-C6-C7-O8 0°", "relative_energy_ev": 0.076}

14
Cc1cocc1C=O conformer 1, 0.000 eV
C 1.7400 -0.3704 0.5483
C 0.4841 -0.3139 -0.2523
C 0.2514 -0.8659 -1.4648
O -1.0252 -0.6100 -1.8972
C -1.6126 0.1206 -0.9349
C -0.7533 0.3407 0.0998
C -1.0790 1.0940 1.3028
O -0.3079 1.2839 2.2197
H 1.5647 -0.8533 1.5076
H 2.1075 0.6311 0.7620
H 2.5094 -0.9218 0.0117
H 0.8580 -1.4511 -2.1311
H -2.6310 0.4183 -1.1104
H -2.1059 1.4978 1.3389

14
Cc1cocc1C=O conformer 2, 0.076 eV
C 1.0440 1.3434 0.7331
C 0.5260 0.2796 -0.1764
C 1.0719 -0.1419 -1.3406
O 0.3207 -1.1355 -1.9073
C -0.7227 -1.3486 -1.0870
C -0.6631 -0.5194 -0.0074
C -1.6267 -0.4719 1.0901
O -2.6101 -1.1777 1.1649
H 1.9658 1.7660 0.3397
H 0.3237 2.1532 0.8440
H 1.2527 0.9479 1.7264
H 1.9541 0.1445 -1.8827
H -1.4272 -2.1056 -1.3778
H -1.4092 0.2659 1.8811

### C=C(O)/C=C/[SiH3]

{"conformer": "1", "shape": "C1-C2-O3-H9 0°; C1-C2-C4-C5 -180°", "relative_energy_ev": 0.000}
{"conformer": "2", "shape": "C1-C2-O3-H9 172°; C1-C2-C4-C5 176°", "relative_energy_ev": 0.051}
{"conformer": "3", "shape": "C1-C2-O3-H9 1°; C1-C2-C4-C5 23°", "relative_energy_ev": 0.126}
{"conformer": "4", "shape": "C1-C2-O3-H9 -166°; C1-C2-C4-C5 35°", "relative_energy_ev": 0.187}

14
C=C(O)/C=C/[SiH3] conformer 1, 0.000 eV
C -1.3871 0.7387 2.0773
C -1.1909 0.3530 0.8090
O -2.1948 0.1958 -0.0993
C 0.1342 0.0617 0.2732
C 0.3747 -0.3237 -0.9905
Si 2.0834 -0.6750 -1.6089
H -2.3740 0.9531 2.4626
H -0.5451 0.8421 2.7417
H -3.0282 0.4071 0.3271
H 0.9457 0.1808 0.9821
H -0.4817 -0.4233 -1.6490
H 3.0379 -0.4606 -0.5029
H 2.1963 -2.0670 -2.0890
H 2.4296 0.2174 -2.7335

14
C=C(O)/C=C/[SiH3] conformer 2, 0.051 eV
C 2.4662 -0.9672 0.5538
C 1.5441 -0.3826 -0.2219
O 1.8910 0.0488 -1.4657
C 0.1743 -0.1782 0.2406
C -0.8038 0.4646 -0.4210
Si -2.5105 0.6590 0.2742
H 3.4773 -1.1097 0.2068
H 2.1975 -1.2910 1.5459
H 1.0997 0.3263 -1.9318
H -0.0281 -0.5999 1.2185
H -0.5927 0.9028 -1.3947
H -2.5662 -0.0469 1.5685
H -2.8349 2.0852 0.4734
H -3.5138 0.0887 -0.6465

14
C=C(O)/C=C/[SiH3] conformer 3, 0.126 eV
C -1.6866 -0.3092 1.5499
C -0.3525 -0.3502 1.4717
O 0.4652 -0.5629 2.5469
C 0.4361 -0.2064 0.2412
C 0.0253 0.4029 -0.8809
Si 1.0835 0.5036 -2.3979
H -2.1997 -0.4178 2.4949
H -2.2797 -0.1803 0.6599
H -0.0784 -0.6880 3.3282
H 1.4318 -0.6333 0.2996
H -0.9633 0.8531 -0.8809
H 2.3725 -0.1576 -2.1180
H 0.4247 -0.1646 -3.5383
H 1.3211 1.9108 -2.7764

14
C=C(O)/C=C/[SiH3] conformer 4, 0.187 eV
C 0.9181 1.8828 1.2146
C 0.7766 1.4429 -0.0378
O 1.1447 2.2524 -1.0815
C 0.2991 0.1025 -0.4054
C -0.6314 -0.5975 0.2616
Si -1.1357 -2.3118 -0.2313
H 0.7072 1.2262 2.0422
H 1.2723 2.8832 1.4075
H 0.7879 1.8952 -1.8966
H 0.7574 -0.3232 -1.2961
H -1.0869 -0.1211 1.1253
H -0.4691 -2.6489 -1.5044
H -2.5995 -2.3940 -0.4007
H -0.7407 -3.2885 0.8028

### C=C(O)/C=C\[SiH3]

{"conformer": "1", "shape": "C1-C2-O3-H9 -1°; C1-C2-C4-C5 -180°", "relative_energy_ev": 0.000}
{"conformer": "2", "shape": "C1-C2-O3-H9 -143°; C1-C2-C4-C5 -164°", "relative_energy_ev": 0.116}
{"conformer": "3", "shape": "C1-C2-O3-H9 3°; C1-C2-C4-C5 40°", "relative_energy_ev": 0.124}
{"conformer": "4", "shape": "C1-C2-O3-H9 165°; C1-C2-C4-C5 -46°", "relative_energy_ev": 0.168}

14
C=C(O)/C=C\[SiH3] conformer 1, 0.000 eV
C 0.0798 -1.8771 1.6556
C 0.1028 -0.9127 0.7260
O 0.9398 -0.9155 -0.3507
C -0.7692 0.2526 0.7631
C -0.7850 1.2422 -0.1465
Si 0.2478 1.4518 -1.6903
H 0.7371 -2.7335 1.6062
H -0.6106 -1.8078 2.4800
H 1.4959 -1.6973 -0.3226
H -1.4414 0.2790 1.6123
H -1.5032 2.0338 0.0439
H 0.0261 0.3787 -2.6749
H 1.6861 1.5849 -1.4015
H -0.2060 2.7209 -2.3006

14
C=C(O)/C=C\[SiH3] conformer 2, 0.116 eV
C -1.0548 -2.0740 -1.1013
C -0.6493 -0.8882 -0.6330
O -1.5748 -0.0115 -0.1284
C 0.7593 -0.5103 -0.5696
C 1.2825 0.5085 0.1380
Si 0.4563 1.6753 1.3365
H -0.3270 -2.7934 -1.4406
H -2.1022 -2.3307 -1.1214
H -1.3226 0.8851 -0.3680
H 1.4151 -1.1450 -1.1547
H 2.3584 0.6246 0.0532
H 1.4971 2.5925 1.8381
H -0.1552 0.9676 2.4739
H -0.5829 2.4994 0.6773

14
C=C(O)/C=C\[SiH3] conformer 3, 0.124 eV
C -0.9872 0.9729 -0.9338
C -0.4000 1.2347 0.2390
O -0.0219 2.4847 0.6405
C -0.1113 0.2367 1.2735
C 0.3327 -1.0097 1.0471
Si 0.8322 -1.7605 -0.5830
H -1.1682 1.7523 -1.6614
H -1.3267 -0.0242 -1.1613
H -0.2889 3.1190 -0.0294
H -0.2640 0.5869 2.2889
H 0.4675 -1.6302 1.9278
H 1.5084 -0.7720 -1.4411
H -0.3264 -2.3140 -1.3150
H 1.7536 -2.8768 -0.2917

14
C=C(O)/C=C\[SiH3] conformer 4, 0.168 eV
C 1.2787 -0.3857 -1.2027
C 1.2550 -0.4773 0.1292
O 2.4140 -0.3022 0.8391
C 0.0644 -0.8148 0.9185
C -1.1559 -0.2845 0.7370
Si -1.6168 1.0674 -0.4627
H 0.3942 -0.6141 -1.7747
H 2.1899 -0.1264 -1.7192
H 2.1961 -0.1672 1.7632
H 0.2270 -1.5439 1.7090
H -1.9416 -0.6603 1.3856
H -0.5399 2.0655 -0.5753
H -1.9255 0.5302 -1.8032
H -2.8396 1.7133 0.0559

### COCC[C@@H]1[C@H](C)CCc2nc(Cl)[nH]c2C[C@@H]1C(C)=O

{"conformer": "1", "shape": "C1-O2-C3-C4 -74°; O2-C3-C4-C5 -173°; C3-C4-C5-C6 -71°; C16-C17-C18-C19 170°", "relative_energy_ev": 0.000}
{"conformer": "2", "shape": "C1-O2-C3-C4 -178°; O2-C3-C4-C5 -171°; C3-C4-C5-C6 -71°; C16-C17-C18-C19 169°", "relative_energy_ev": 0.008}
{"conformer": "3", "shape": "C1-O2-C3-C4 -177°; O2-C3-C4-C5 -167°; C3-C4-C5-C6 -56°; C16-C17-C18-C19 134°", "relative_energy_ev": 0.165}
{"conformer": "4", "shape": "C1-O2-C3-C4 -178°; O2-C3-C4-C5 -167°; C3-C4-C5-C6 -57°; C16-C17-C18-C19 135°", "relative_energy_ev": 0.165}